## Enthalpies of isomers (computed, isolated molecules, 298.15 K)

### C8H11NO2S (±2 kJ/mol)

| isomer | ΔH relative to the lowest isomer listed (kJ/mol) |
| --- | --- |
| SCOCOCc1ccncc1 | 119.9 |
| Cc1ccc(CS(N)(=O)=O)cc1 | 0.0 |
| C[S@](=O)COCc1ccncc1 | 166.6 |
| COCOC(=N)Cc1cccs1 | 107.2 |

### C10H13NO2 (±1 kJ/mol)

| isomer | ΔH relative to the lowest isomer listed (kJ/mol) |
| --- | --- |
| CO[C@]12OCC[C@H]1[C@H]2C#C[C@@H]1CN1 | 0.0 |
| CO[C@]12OCC[C@H]1[C@H]2C#C[C@H]1CN1 | 1.2 |
| CO[C@]12OCC[C@H]1[C@@H]2C#C[C@H]1CN1 | 0.5 |